## Conformers (computed, gas phase, atoms numbered as in the SMILES, hydrogens last, ±0.4 kJ/mol)

### C=Cc1cc(CC)ccn1

conformer,shape,ΔE (kJ/mol)
1,C1-C2-C3-C4 -179°; C4-C5-C6-C7 -88°,0.00
2,C1-C2-C3-C4 -2°; C4-C5-C6-C7 -92°,2.79

### NS(=O)(=O)[C@H]1CCC[C@H](C(=O)O)CC1

conformer,shape,ΔE (kJ/mol)
1,H15-N1-S2-O3 -130°; N1-S2-C5-C6 174°; C8-C9-C10-O11 -104°; C9-C10-O12-H25 -177°,0.00
2,H15-N1-S2-O3 124°; N1-S2-C5-C6 63°; C8-C9-C10-O11 -104°; C9-C10-O12-H25 -178°,0.08
3,H15-N1-S2-O3 5°; N1-S2-C5-C6 -63°; C8-C9-C10-O11 -105°; C9-C10-O12-H25 -178°,1.93
4,H15-N1-S2-O3 -3°; N1-S2-C5-C6 -61°; C8-C9-C10-O11 -100°; C9-C10-O12-H25 -177°,2.83
5,H15-N1-S2-O3 -6°; N1-S2-C5-C6 62°; C8-C9-C10-O11 -100°; C9-C10-O12-H25 -177°,3.44

### NS(=O)(=O)[C@H]1CCC[C@@H](C(=O)O)CC1

conformer,shape,ΔE (kJ/mol)
1,H15-N1-S2-O3 1°; N1-S2-C5-C6 -68°; C8-C9-C10-O11 124°; C9-C10-O12-H25 -179°,0.00
2,H15-N1-S2-O3 131°; N1-S2-C5-C6 57°; C8-C9-C10-O11 26°; C9-C10-O12-H25 -177°,1.43
3,H15-N1-S2-O3 2°; N1-S2-C5-C6 -61°; C8-C9-C10-O11 23°; C9-C10-O12-H25 -177°,2.26
4,H15-N1-S2-O3 1°; N1-S2-C5-C6 177°; C8-C9-C10-O11 25°; C9-C10-O12-H25 -177°,2.95
5,H15-N1-S2-O3 133°; N1-S2-C5-C6 170°; C8-C9-C10-O11 -107°; C9-C10-O12-H25 -179°,3.55

### COC(=O)CNC(=O)OCC(N)=O

conformer,shape,ΔE (kJ/mol)
1,C1-O2-C3-O4 -1°; O2-C3-C5-N6 -178°; C3-C5-N6-C7 65°; C5-N6-C7-O8 25°; N6-C7-O9-C10 177°; hydrogen bond N12-H···O4 2.19 Å,0.00
2,C1-O2-C3-O4 1°; O2-C3-C5-N6 180°; C3-C5-N6-C7 -65°; C5-N6-C7-O8 168°; N6-C7-O9-C10 -179°; hydrogen bond N12-H···O4 2.05 Å,3.62
3,C1-O2-C3-O4 0°; O2-C3-C5-N6 -180°; C3-C5-N6-C7 -178°; C5-N6-C7-O8 0°; N6-C7-O9-C10 -174°; hydrogen bond N12-H···O8 2.04 Å,6.23
4,C1-O2-C3-O4 1°; O2-C3-C5-N6 174°; C3-C5-N6-C7 -75°; C5-N6-C7-O8 -16°; N6-C7-O9-C10 -176°; hydrogen bond N12-H···O8 2.05 Å,8.20
5,C1-O2-C3-O4 0°; O2-C3-C5-N6 -179°; C3-C5-N6-C7 179°; C5-N6-C7-O8 0°; N6-C7-O9-C10 -179°,8.77

### CC#C[C@H](O)/C=C/N(C)C

conformer,shape,ΔE (kJ/mol)
1,C3-C4-O5-H15 -69°; C3-C4-C6-C7 9°; C6-C7-N8-C9 9°,0.00
2,C3-C4-O5-H15 -69°; C3-C4-C6-C7 10°; C6-C7-N8-C9 9°,0.03
3,C3-C4-O5-H15 38°; C3-C4-C6-C7 -126°; C6-C7-N8-C9 -146°,4.51
4,C3-C4-O5-H15 -167°; C3-C4-C6-C7 -123°; C6-C7-N8-C9 9°,4.70
5,C3-C4-O5-H15 53°; C3-C4-C6-C7 3°; C6-C7-N8-C9 7°,5.07

### CC#C[C@H](O)/C=C\N(C)C

conformer,shape,ΔE (kJ/mol)
1,C3-C4-O5-H15 -91°; C3-C4-C6-C7 95°; C6-C7-N8-C9 146°,0.00
2,C3-C4-O5-H15 -90°; C3-C4-C6-C7 94°; C6-C7-N8-C9 145°,0.03
3,C3-C4-O5-H15 -93°; C3-C4-C6-C7 96°; C6-C7-N8-C9 -90°,0.07
4,C3-C4-O5-H15 -91°; C3-C4-C6-C7 95°; C6-C7-N8-C9 146°,0.07
5,C3-C4-O5-H15 -59°; C3-C4-C6-C7 -140°; C6-C7-N8-C9 167°,5.69